Calculated positions (bohr) and forces (hartree/bohr, ±0.00018), one bond to hydrogen stretched or pressed. Atoms in the order of the SMILES, hydrogens last

| molecule | bond | relaxed length (bohr) | length (bohr) | force on H, away from its neighbour (hartree/bohr) | energy above the relaxed shape (hartree) |
| --- | --- | --- | --- | --- | --- |
| CC[C@@H](F)[C@H]1CO1 | C3–H13 | 2.064 | 2.476 | -0.0744 | 0.0188 |

# CC[C@@H](F)[C@H]1CO1

Positions:
C1 3.012 0.952 -3.126
C2 0.521 0.078 -1.986
C3 0.227 0.903 0.737
F4 0.378 3.532 0.845
C5 -2.247 0.124 1.853
C6 -2.491 -2.309 3.132
O7 -2.353 -0.014 4.541
H8 3.135 3.003 -3.108
H9 3.195 0.312 -5.071
H10 4.608 0.211 -2.057
H11 0.384 -1.980 -2.040
H12 -1.065 0.824 -3.074
H13 2.065 0.026 2.145
H14 -3.903 0.960 0.981
H15 -4.307 -3.246 3.169
H16 -0.849 -3.522 3.294

Forces:
C1 -0.0003 0.0002 -0.0005
C2 0.0044 -0.0010 0.0029
C3 0.0478 -0.0187 0.0346
F4 0.0011 -0.0060 0.0009
C5 0.0044 -0.0013 0.0041
C6 0.0002 -0.0005 0.0000
O7 -0.0012 -0.0001 -0.0003
H8 0.0001 0.0000 0.0000
H9 -0.0002 0.0000 -0.0001
H10 -0.0002 -0.0003 0.0002
H11 -0.0001 0.0003 0.0002
H12 -0.0006 0.0006 0.0005
H13 -0.0557 0.0257 -0.0421
H14 0.0004 0.0004 -0.0004
H15 -0.0002 0.0000 0.0000
H16 0.0000 0.0004 0.0000